Effects of one substituent, calculated (isolated molecules, 298.15 K, from a machine-learned potential, ±1.9 kJ/mol)

Bond dissociation enthalpy

substituent     molecule               product                        bond dissociation enthalpy (kJ/mol)
4-methylphenyl  Cc1ccc(C(O)CN(C)C)cc1  Cc1ccc(C([O])CN(C)C)cc1 + [H]  434
cyano           CN(C)CC(O)C#N          CN(C)CC([O])C#N + [H]          436
cyclopropyl     CN(C)CC(O)C1CC1        CN(C)CC([O])C1CC1 + [H]        437
chloromethyl    CN(C)CC(O)CCl          CN(C)CC([O])CCl + [H]          439
propargyl       C#CCC(O)CN(C)C         C#CCC([O])CN(C)C + [H]         439
H               CN(C)CCO               CN(C)CC[O] + [H]               440
methyl          CC(O)CN(C)C            CC([O])CN(C)C + [H]            442
aminomethyl     CN(C)CC(O)CN           CN(C)CC([O])CN + [H]           444
2-hydroxyethyl  CN(C)CC(O)CCO          CN(C)CC([O])CCO + [H]          450

substituent       molecule             product                       bond dissociation enthalpy (kJ/mol)
chloro            ClC1COCO1            ClC1[CH]OCO1 + [H]            391
trimethylsilyl    C[Si](C)(C)C1COCO1   C[Si](C)(C)C1[CH]OCO1 + [H]   394
mercapto          SC1COCO1             SC1[CH]OCO1 + [H]             395
dihydroxyboryl    OB(O)C1COCO1         OB(O)C1[CH]OCO1 + [H]         395
tert-butyl        CC(C)(C)C1COCO1      CC(C)(C)C1[CH]OCO1 + [H]      396
methoxycarbonyl   COC(=O)C1COCO1       COC(=O)C1[CH]OCO1 + [H]       397
isopropenyl       C=C(C)C1COCO1        C=C(C)C1[CH]OCO1 + [H]        397
4-chlorophenyl    Clc1ccc(C2COCO2)cc1  Clc1ccc(C2[CH]OCO2)cc1 + [H]  398
amino             NC1COCO1             NC1[CH]OCO1 + [H]             398
dimethylamino     CN(C)C1COCO1         CN(C)C1[CH]OCO1 + [H]         399
acetoxy           CC(=O)OC1COCO1       CC(=O)OC1[CH]OCO1 + [H]       399
phenyl            c1ccc(C2COCO2)cc1    [CH]1OCOC1c1ccccc1 + [H]      400
trifluoromethoxy  FC(F)(F)OC1COCO1     FC(F)(F)OC1[CH]OCO1 + [H]     400
carboxymethyl     O=C(O)CC1COCO1       O=C(O)CC1[CH]OCO1 + [H]       401
propynyl          CC#CC1COCO1          CC#CC1[CH]OCO1 + [H]          401
cyano             N#CC1COCO1           N#CC1[CH]OCO1 + [H]           402
4-fluorophenyl    Fc1ccc(C2COCO2)cc1   Fc1ccc(C2[CH]OCO2)cc1 + [H]   403
2-furyl           c1coc(C2COCO2)c1     [CH]1OCOC1c1ccco1 + [H]       403
carboxy           O=C(O)C1COCO1        O=C(O)C1[CH]OCO1 + [H]        404
4-methylphenyl    Cc1ccc(C2COCO2)cc1   Cc1ccc(C2[CH]OCO2)cc1 + [H]   404

Proton affinity

substituent    molecule                                   product                                        proton affinity (kJ/mol)
cyano          N#Cc1cccc(S(=O)(=O)NCC(F)(F)F)c1           N#Cc1cccc(S(=O)(=[OH+])NCC(F)(F)F)c1           774
nitro          O=[N+]([O-])c1cccc(S(=O)(=O)NCC(F)(F)F)c1  O=[N+]([O-])c1cccc(S(=O)(=[OH+])NCC(F)(F)F)c1  777
fluoro         O=S(=O)(NCC(F)(F)F)c1cccc(F)c1             O=S(=[OH+])(NCC(F)(F)F)c1cccc(F)c1             797
chloro         O=S(=O)(NCC(F)(F)F)c1cccc(Cl)c1            O=S(=[OH+])(NCC(F)(F)F)c1cccc(Cl)c1            798
bromo          O=S(=O)(NCC(F)(F)F)c1cccc(Br)c1            O=S(=[OH+])(NCC(F)(F)F)c1cccc(Br)c1            799
H              O=S(=O)(NCC(F)(F)F)c1ccccc1                O=S(=[OH+])(NCC(F)(F)F)c1ccccc1                805
ethynyl        C#Cc1cccc(S(=O)(=O)NCC(F)(F)F)c1           C#Cc1cccc(S(=O)(=[OH+])NCC(F)(F)F)c1           807
acetyl         CC(=O)c1cccc(S(=O)(=O)NCC(F)(F)F)c1        CC(=O)c1cccc(S(=O)(=[OH+])NCC(F)(F)F)c1        807
mercapto       O=S(=O)(NCC(F)(F)F)c1cccc(S)c1             O=S(=[OH+])(NCC(F)(F)F)c1cccc(S)c1             809
carbamoyl      NC(=O)c1cccc(S(=O)(=O)NCC(F)(F)F)c1        NC(=O)c1cccc(S(=O)(=[OH+])NCC(F)(F)F)c1        809
hydroxy        O=S(=O)(NCC(F)(F)F)c1cccc(O)c1             O=S(=[OH+])(NCC(F)(F)F)c1cccc(O)c1             810
vinyl          C=Cc1cccc(S(=O)(=O)NCC(F)(F)F)c1           C=Cc1cccc(S(=O)(=[OH+])NCC(F)(F)F)c1           816
methoxy        COc1cccc(S(=O)(=O)NCC(F)(F)F)c1            COc1cccc(S(=O)(=[OH+])NCC(F)(F)F)c1            816
methylthio     CSc1cccc(S(=O)(=O)NCC(F)(F)F)c1            CSc1cccc(S(=O)(=[OH+])NCC(F)(F)F)c1            817
cyclopropyl    O=S(=O)(NCC(F)(F)F)c1cccc(C2CC2)c1         O=S(=[OH+])(NCC(F)(F)F)c1cccc(C2CC2)c1         819
ethyl          CCc1cccc(S(=O)(=O)NCC(F)(F)F)c1            CCc1cccc(S(=O)(=[OH+])NCC(F)(F)F)c1            820
isopropyl      CC(C)c1cccc(S(=O)(=O)NCC(F)(F)F)c1         CC(C)c1cccc(S(=O)(=[OH+])NCC(F)(F)F)c1         821
hydroxymethyl  O=S(=O)(NCC(F)(F)F)c1cccc(CO)c1            O=S(=[OH+])(NCC(F)(F)F)c1cccc(CO)c1            825
aminomethyl    NCc1cccc(S(=O)(=O)NCC(F)(F)F)c1            NCc1cccc(S(=O)(=[OH+])NCC(F)(F)F)c1            825
amino          Nc1cccc(S(=O)(=O)NCC(F)(F)F)c1             Nc1cccc(S(=O)(=[OH+])NCC(F)(F)F)c1             826